## Bond dissociation enthalpy by substituent (calculated, isolated molecules, 298.15 K, ±0.5 kcal/mol)

{"substituent": "cyclobutyl", "molecule": "C=CC(SC#N)C1CCC1", "product": "[CH]=CC(SC#N)C1CCC1 + [H]", "bond_dissociation_enthalpy_kcal_per_mol": 111.4}
{"substituent": "2-hydroxyethyl", "molecule": "C=CC(CCO)SC#N", "product": "[CH]=CC(CCO)SC#N + [H]", "bond_dissociation_enthalpy_kcal_per_mol": 111.4}
{"substituent": "isopropyl", "molecule": "C=CC(SC#N)C(C)C", "product": "[CH]=CC(SC#N)C(C)C + [H]", "bond_dissociation_enthalpy_kcal_per_mol": 111.4}
{"substituent": "benzyl", "molecule": "C=CC(Cc1ccccc1)SC#N", "product": "[CH]=CC(Cc1ccccc1)SC#N + [H]", "bond_dissociation_enthalpy_kcal_per_mol": 111.4}
{"substituent": "methyl", "molecule": "C=CC(C)SC#N", "product": "[CH]=CC(C)SC#N + [H]", "bond_dissociation_enthalpy_kcal_per_mol": 111.4}
{"substituent": "aminomethyl", "molecule": "C=CC(CN)SC#N", "product": "[CH]=CC(CN)SC#N + [H]", "bond_dissociation_enthalpy_kcal_per_mol": 111.5}
{"substituent": "carboxymethyl", "molecule": "C=CC(CC(=O)O)SC#N", "product": "[CH]=CC(CC(=O)O)SC#N + [H]", "bond_dissociation_enthalpy_kcal_per_mol": 111.6}
{"substituent": "methylsulfonyl", "molecule": "C=CC(SC#N)S(C)(=O)=O", "product": "[CH]=CC(SC#N)S(C)(=O)=O + [H]", "bond_dissociation_enthalpy_kcal_per_mol": 111.7}
{"substituent": "ethyl", "molecule": "C=CC(CC)SC#N", "product": "[CH]=CC(CC)SC#N + [H]", "bond_dissociation_enthalpy_kcal_per_mol": 111.7}
{"substituent": "vinyl", "molecule": "C=CC(C=C)SC#N", "product": "[CH]=CC(C=C)SC#N + [H]", "bond_dissociation_enthalpy_kcal_per_mol": 111.7}
{"substituent": "chloromethyl", "molecule": "C=CC(CCl)SC#N", "product": "[CH]=CC(CCl)SC#N + [H]", "bond_dissociation_enthalpy_kcal_per_mol": 111.7}
{"substituent": "cyclopropyl", "molecule": "C=CC(SC#N)C1CC1", "product": "[CH]=CC(SC#N)C1CC1 + [H]", "bond_dissociation_enthalpy_kcal_per_mol": 111.9}
{"substituent": "2-furyl", "molecule": "C=CC(SC#N)c1ccco1", "product": "[CH]=CC(SC#N)c1ccco1 + [H]", "bond_dissociation_enthalpy_kcal_per_mol": 111.9}
{"substituent": "silyl", "molecule": "C=CC([SiH3])SC#N", "product": "[CH]=CC([SiH3])SC#N + [H]", "bond_dissociation_enthalpy_kcal_per_mol": 111.9}
{"substituent": "dimethylphosphino", "molecule": "C=CC(SC#N)P(C)C", "product": "[CH]=CC(SC#N)P(C)C + [H]", "bond_dissociation_enthalpy_kcal_per_mol": 112.0}
{"substituent": "trifluoromethyl", "molecule": "C=CC(SC#N)C(F)(F)F", "product": "[CH]=CC(SC#N)C(F)(F)F + [H]", "bond_dissociation_enthalpy_kcal_per_mol": 112.0}
{"substituent": "tert-butyl", "molecule": "C=CC(SC#N)C(C)(C)C", "product": "[CH]=CC(SC#N)C(C)(C)C + [H]", "bond_dissociation_enthalpy_kcal_per_mol": 112.0}
{"substituent": "2-oxopropyl", "molecule": "C=CC(CC(C)=O)SC#N", "product": "[CH]=CC(CC(C)=O)SC#N + [H]", "bond_dissociation_enthalpy_kcal_per_mol": 112.1}
{"substituent": "dimethylamino", "molecule": "C=CC(SC#N)N(C)C", "product": "[CH]=CC(SC#N)N(C)C + [H]", "bond_dissociation_enthalpy_kcal_per_mol": 112.1}
{"substituent": "4-methylphenyl", "molecule": "C=CC(SC#N)c1ccc(C)cc1", "product": "[CH]=CC(SC#N)c1ccc(C)cc1 + [H]", "bond_dissociation_enthalpy_kcal_per_mol": 112.1}
{"substituent": "methoxymethyl", "molecule": "C=CC(COC)SC#N", "product": "[CH]=CC(COC)SC#N + [H]", "bond_dissociation_enthalpy_kcal_per_mol": 112.1}
{"substituent": "phenyl", "molecule": "C=CC(SC#N)c1ccccc1", "product": "[CH]=CC(SC#N)c1ccccc1 + [H]", "bond_dissociation_enthalpy_kcal_per_mol": 112.1}
{"substituent": "amino", "molecule": "C=CC(N)SC#N", "product": "[CH]=CC(N)SC#N + [H]", "bond_dissociation_enthalpy_kcal_per_mol": 112.1}
{"substituent": "methylthio", "molecule": "C=CC(SC)SC#N", "product": "[CH]=CC(SC)SC#N + [H]", "bond_dissociation_enthalpy_kcal_per_mol": 112.1}
{"substituent": "4-aminophenyl", "molecule": "C=CC(SC#N)c1ccc(N)cc1", "product": "[CH]=CC(SC#N)c1ccc(N)cc1 + [H]", "bond_dissociation_enthalpy_kcal_per_mol": 112.2}
{"substituent": "hydroxymethyl", "molecule": "C=CC(CO)SC#N", "product": "[CH]=CC(CO)SC#N + [H]", "bond_dissociation_enthalpy_kcal_per_mol": 112.2}
{"substituent": "4-cyanophenyl", "molecule": "C=CC(SC#N)c1ccc(C#N)cc1", "product": "[CH]=CC(SC#N)c1ccc(C#N)cc1 + [H]", "bond_dissociation_enthalpy_kcal_per_mol": 112.2}
{"substituent": "4-pyridyl", "molecule": "C=CC(SC#N)c1ccncc1", "product": "[CH]=CC(SC#N)c1ccncc1 + [H]", "bond_dissociation_enthalpy_kcal_per_mol": 112.2}
{"substituent": "4-(trifluoromethyl)phenyl", "molecule": "C=CC(SC#N)c1ccc(C(F)(F)F)cc1", "product": "[CH]=CC(SC#N)c1ccc(C(F)(F)F)cc1 + [H]", "bond_dissociation_enthalpy_kcal_per_mol": 112.2}
{"substituent": "ethynyl", "molecule": "C#CC(C=C)SC#N", "product": "[CH]=CC(C#C)SC#N + [H]", "bond_dissociation_enthalpy_kcal_per_mol": 112.2}
{"substituent": "fluoro", "molecule": "C=CC(F)SC#N", "product": "[CH]=CC(F)SC#N + [H]", "bond_dissociation_enthalpy_kcal_per_mol": 112.2}
{"substituent": "4-nitrophenyl", "molecule": "C=CC(SC#N)c1ccc([N+](=O)[O-])cc1", "product": "[CH]=CC(SC#N)c1ccc([N+](=O)[O-])cc1 + [H]", "bond_dissociation_enthalpy_kcal_per_mol": 112.3}
{"substituent": "bromo", "molecule": "C=CC(Br)SC#N", "product": "[CH]=CC(Br)SC#N + [H]", "bond_dissociation_enthalpy_kcal_per_mol": 112.3}
{"substituent": "chloro", "molecule": "C=CC(Cl)SC#N", "product": "[CH]=CC(Cl)SC#N + [H]", "bond_dissociation_enthalpy_kcal_per_mol": 112.3}
{"substituent": "methoxycarbonyl", "molecule": "C=CC(SC#N)C(=O)OC", "product": "[CH]=CC(SC#N)C(=O)OC + [H]", "bond_dissociation_enthalpy_kcal_per_mol": 112.4}
{"substituent": "acetamido", "molecule": "C=CC(NC(C)=O)SC#N", "product": "[CH]=CC(NC(C)=O)SC#N + [H]", "bond_dissociation_enthalpy_kcal_per_mol": 112.4}
{"substituent": "formyl", "molecule": "C=CC(C=O)SC#N", "product": "[CH]=CC(C=O)SC#N + [H]", "bond_dissociation_enthalpy_kcal_per_mol": 112.4}
{"substituent": "carbamoyl", "molecule": "C=CC(SC#N)C(N)=O", "product": "[CH]=CC(SC#N)C(N)=O + [H]", "bond_dissociation_enthalpy_kcal_per_mol": 112.4}
{"substituent": "mercapto", "molecule": "C=CC(S)SC#N", "product": "[CH]=CC(S)SC#N + [H]", "bond_dissociation_enthalpy_kcal_per_mol": 112.5}
{"substituent": "nitro", "molecule": "C=CC(SC#N)[N+](=O)[O-]", "product": "[CH]=CC(SC#N)[N+](=O)[O-] + [H]", "bond_dissociation_enthalpy_kcal_per_mol": 112.5}

{"substituent": "bromo", "molecule": "O=CN(CS)CBr", "product": "[CH]=O + SC[N]CBr", "bond_dissociation_enthalpy_kcal_per_mol": 93.3}
{"substituent": "propynyl", "molecule": "CC#CCN(C=O)CS", "product": "CC#CC[N]CS + [CH]=O", "bond_dissociation_enthalpy_kcal_per_mol": 94.4}
{"substituent": "H", "molecule": "CN(C=O)CS", "product": "C[N]CS + [CH]=O", "bond_dissociation_enthalpy_kcal_per_mol": 94.4}
{"substituent": "2-furyl", "molecule": "O=CN(CS)Cc1ccco1", "product": "[CH]=O + SC[N]Cc1ccco1", "bond_dissociation_enthalpy_kcal_per_mol": 95.2}
{"substituent": "2-hydroxyethyl", "molecule": "O=CN(CS)CCCO", "product": "[CH]=O + OCCC[N]CS", "bond_dissociation_enthalpy_kcal_per_mol": 95.5}
{"substituent": "4-methylphenyl", "molecule": "Cc1ccc(CN(C=O)CS)cc1", "product": "Cc1ccc(C[N]CS)cc1 + [CH]=O", "bond_dissociation_enthalpy_kcal_per_mol": 95.8}
{"substituent": "acetoxy", "molecule": "CC(=O)OCN(C=O)CS", "product": "CC(=O)OC[N]CS + [CH]=O", "bond_dissociation_enthalpy_kcal_per_mol": 96.7}